## Dog cut from silicon, H68Si60, heated, 1.5 ps at each temperature, computed

| temperature (K) | bonds left from before heating | pieces | outcome |
| --- | --- | --- | --- |
| 300 | 100% | 1 | holds its shape |
| 700 | 100% | 1 | holds its shape |
| 1100 | 100% | 1 | holds its shape |
| 1600 | 100% | 1 | holds its shape |
| 2200 | 100% | 1 | holds its shape |

---

## Dumbbell cut from zinc oxide, Zn12O12

Root-mean-square spreads of the atoms along three axes (Å): as cut 5.2 × 1.4 × 1.1, relaxed 7.1 × 1.3 × 0.9

Energy released: 18.6 eV, ±2%

As cut (Å):
O -7.97 1.10 1.13
Zn -6.84 -0.01 -2.28
Zn -6.82 -0.01 2.30
Zn -6.84 2.26 -0.01
O -5.73 -1.14 1.16
O -5.66 1.14 -1.15
O -5.72 1.16 3.41
O -5.68 3.44 1.12
Zn -4.51 0.00 -0.02
Zn -4.55 2.26 -2.29
Zn -4.53 2.28 2.28
O -3.42 1.15 1.14
Zn -2.25 2.30 -0.03
O -1.16 1.13 -1.13
Zn 0.03 -0.02 -0.01
O 1.17 1.14 1.13
Zn 2.29 2.29 -0.01
O 3.42 1.17 -1.12
Zn 4.57 0.01 0.02
O 5.64 -1.15 -1.14
O 5.72 1.12 1.15
Zn 6.84 -0.06 2.26
Zn 6.83 2.28 -0.02
O 7.97 1.16 -1.13

Relaxed (Å):
O (-9.42, 0.49, 0.68); Zn (-8.10, -0.46, -0.64); Zn (-8.40, -0.36, 1.99); Zn (-8.47, 2.02, 0.12); O (-7.45, -1.65, 0.67); O (-7.56, 1.13, -1.45); O (-6.80, 0.14, 2.86); O (-6.88, 2.88, 0.71); Zn (-5.89, -0.85, 1.34); Zn (-5.93, 1.89, -0.79); Zn (-6.24, 1.72, 2.01); O (-4.86, 0.66, 0.85); Zn (-3.46, 1.12, -0.27); O (-1.82, 1.14, -0.92); Zn (-0.26, 1.10, -0.15); O (1.31, 1.09, 0.62); Zn (2.87, 0.62, -0.01); O (4.42, 0.14, -0.64); Zn (6.03, 0.21, 0.05); O (7.65, 0.16, 0.69); O (10.34, 2.38, 0.64); Zn (8.96, 1.31, 0.59); Zn (11.01, 3.49, -0.52); O (11.76, 4.64, -1.65)

---

## Letter cut from copper, Cu22

Root-mean-square spreads of the atoms along three axes (Å): as cut 3.3 × 1.8 × 1.1, relaxed 2.2 × 1.6 × 1.4

Energy released: 9.2 eV, error not measured

---

## Mushroom cut from silver, Ag24, heated, 1.5 ps at each temperature

temperature (K): 300, 700, 1100, 1600, 2200
bonds left from before heating: 100%, 96%, 72%, 62%, 52%
pieces: 1, 1, 1, 1, 1
outcome: holds its shape, bends but holds, rearranges, loses its order, loses its order